# Calculated bond strengths of O=S(=O)(Nc1cccc2ccccc12)c1cccnc1 (isolated molecules, 298.15 K, machine-learned potential, ±0.03 eV)

bond: radicals formed; bond dissociation enthalpy (eV)
N-S: O=[S](=O)c1cccnc1 + [NH]c1cccc2ccccc12; 2.577
C-N: [NH]S(=O)(=O)c1cccnc1 + [c]1cccc2ccccc12; 4.588
C-S: O=[S](=O)Nc1cccc2ccccc12 + [c]1cccnc1; 3.714
N-H: O=S(=O)([N]c1cccc2ccccc12)c1cccnc1 + hydrogen atom ([H]); 3.891
C-H: O=S(=O)(Nc1[c]ccc2ccccc12)c1cccnc1 + hydrogen atom ([H]); 4.990
C-H: O=S(=O)(Nc1c[c]cc2ccccc12)c1cccnc1 + hydrogen atom ([H]); 4.911
C-H: O=S(=O)(Nc1cc[c]c2ccccc12)c1cccnc1 + hydrogen atom ([H]); 4.925
C-H: O=S(=O)(Nc1cccc2[c]cccc12)c1cccnc1 + hydrogen atom ([H]); 4.913
C-H: O=S(=O)(Nc1cccc2c[c]ccc12)c1cccnc1 + hydrogen atom ([H]); 4.908
C-H: O=S(=O)(Nc1cccc2cc[c]cc12)c1cccnc1 + hydrogen atom ([H]); 4.910
C-H: O=S(=O)(Nc1cccc2ccc[c]c12)c1cccnc1 + hydrogen atom ([H]); 4.844
C-H: O=S(=O)(Nc1cccc2ccccc12)c1[c]ccnc1 + hydrogen atom ([H]); 4.945
C-H: O=S(=O)(Nc1cccc2ccccc12)c1c[c]cnc1 + hydrogen atom ([H]); 4.935
C-H: O=S(=O)(Nc1cccc2ccccc12)c1cc[c]nc1 + hydrogen atom ([H]); 4.675
C-H: O=S(=O)(Nc1cccc2ccccc12)c1[c]nccc1 + hydrogen atom ([H]); 4.712